Computed geometry (isolated molecules, Å, at the energy minimum):

23
C7H13NOS
C -0.64 2.16 1.34
C 0.95 -1.46 -0.08
H -1.09 -0.50 -2.96
H 1.19 -2.52 -0.08
O 1.13 0.58 1.22
C 1.50 -0.79 1.17
C -0.28 0.72 1.23
H -1.97 0.16 0.00
C 0.24 3.16 1.36
S -1.31 -2.22 -1.26
N -0.50 -1.31 -0.10
H 2.58 -0.82 1.18
H -0.08 4.19 1.43
C -0.79 -1.54 -2.85
H 1.31 2.96 1.31
H -1.30 -2.14 -3.60
H -1.70 2.37 1.39
H 1.42 -0.99 -0.96
H 0.29 -1.64 -3.00
H -0.51 0.66 -0.89
H -0.68 0.17 2.10
H 1.12 -1.31 2.06
C -0.88 0.10 -0.02
SMILES: C=C[C@H]1CN(SC)CCO1

17
C7H8OS
C -1.21 -0.08 1.07
C 2.23 1.21 1.26
H 2.47 -1.40 2.12
H -1.90 0.59 -3.42
O 2.14 1.78 2.33
C -1.98 -0.38 -2.93
H -1.27 -1.06 -3.42
H -2.06 -0.13 1.73
C 1.26 0.15 0.80
H -2.98 -0.76 -3.09
S 2.22 -1.41 0.80
H 1.03 0.30 -0.26
C -1.69 -0.26 -1.51
H 0.13 0.14 2.68
C -1.46 -0.18 -0.32
H 3.06 1.41 0.57
C 0.02 0.07 1.61
SMILES: CC#C/C=C\[C@H](S)C=O

24
C11H12O
H 0.93 -0.30 1.64
C 0.12 -2.73 2.41
C -2.42 -1.36 0.01
C 2.08 1.01 -1.46
H 2.08 3.17 -0.94
C -0.56 -1.82 1.47
H 0.05 1.25 -2.26
C 1.81 2.47 -1.71
C -0.04 1.61 -0.09
H 2.54 0.74 -0.51
H -3.35 -1.66 -0.44
H 0.67 1.92 0.67
O 1.16 -2.48 2.97
C 0.68 1.53 -1.42
C -0.01 -0.57 1.17
C -1.86 -0.12 -0.28
H -0.39 -3.70 2.58
H 2.39 0.40 -2.29
H -2.18 -3.18 1.13
H -0.82 2.38 -0.14
C -0.65 0.29 0.29
C -1.76 -2.22 0.89
H 1.92 2.84 -2.72
H -2.37 0.54 -0.97
SMILES: O=Cc1cccc(CC2CC2)c1

23
C8H13NSi
H -0.97 1.87 1.19
H -0.95 -2.04 -0.40
H -1.43 1.68 -3.86
H 2.44 -0.66 1.84
N 0.40 -0.93 -4.40
H -0.71 -0.14 3.42
H 0.51 -1.39 -1.14
C -0.72 -0.93 2.66
H -1.86 0.78 0.14
H 0.63 -2.59 0.15
C -0.18 1.72 -0.78
C -0.10 -0.02 -3.89
C -0.45 1.44 -2.02
H 0.65 2.40 -0.60
C 0.07 -1.72 -0.20
Si 0.10 -0.36 1.08
H 2.36 0.49 0.51
H -0.20 -1.79 3.08
H -1.76 -1.21 2.49
H 1.90 0.99 2.14
C -0.73 1.11 -3.27
C -0.86 1.12 0.41
C 1.86 0.17 1.43
SMILES: C[Si](C)(C)CC=C=CC#N

17
C5H7N3OS
S -3.37 -1.11 1.90
N -0.87 -1.92 1.60
C 0.39 1.05 -1.07
H 2.41 -0.58 -0.95
C -0.13 0.02 -0.11
H 2.16 2.12 -1.60
N 0.36 -1.87 1.13
H 2.19 1.47 0.04
H -0.13 1.99 -0.88
N 0.74 -0.93 0.28
H -2.14 0.78 0.06
H -3.08 -2.21 2.62
C 1.90 1.26 -1.00
H 0.13 0.74 -2.09
C -1.76 -0.99 1.23
O 2.62 0.17 -1.52
C -1.43 0.03 0.36
SMILES: OCCc1cc(S)nnn1